Relaxed molecules: calculated positions (bohr); atoms in the order of the SMILES, hydrogens last

CSCC(=O)O/N=C/c1ccc(F)cc1:

Bonds of each atom but hydrogen, with their lengths:
C1: S2 3.404, H16 2.053, H17 2.056, H18 2.055
S2: C1 3.404, C3 3.418
C3: S2 3.418, C4 2.840, H19 2.054, H20 2.055
C4: C3 2.840, O5 2.261, O6 2.579
O5: C4 2.261
O6: C4 2.579, N7 2.669
N7: O6 2.669, C8 2.413
C8: N7 2.413, C9 2.762, H21 2.055
C9: C8 2.762, C10 2.636, C15 2.645
C10: C9 2.636, C11 2.626, H22 2.042
C11: C10 2.626, C12 2.611, H23 2.038
C12: C11 2.611, F13 2.532, C14 2.623
F13: C12 2.532
C14: C12 2.623, C15 2.616, H24 2.040
C15: C9 2.645, C14 2.616, H25 2.041

N7=C8 E: O6 and C9 on opposite sides

C1: at (-9.282, -1.713, 1.197)
S2: at (-7.416, -1.319, 4.016)
C3: at (-5.132, -3.816, 3.537)
C4: at (-3.449, -3.189, 1.337)
O5: at (-3.866, -3.722, -0.820)
O6: at (-1.418, -1.841, 2.179)
N7: at (0.186, -1.068, 0.191)
C8: at (1.854, 0.431, 1.082)
C9: at (3.790, 1.496, -0.575)
C10: at (5.505, 3.232, 0.422)
C11: at (7.368, 4.300, -1.090)
C12: at (7.479, 3.589, -3.600)
F13: at (9.274, 4.595, -5.076)
C14: at (5.806, 1.864, -4.651)
C15: at (3.956, 0.818, -3.126)
H16: at (-8.151, -1.415, -0.490)
H17: at (-10.136, -3.583, 1.148)
H18: at (-10.766, -0.294, 1.289)
H19: at (-4.053, -3.954, 5.279)
H20: at (-6.099, -5.589, 3.155)
H21: at (1.855, 0.945, 3.072)
H22: at (5.382, 3.755, 2.392)
H23: at (8.711, 5.646, -0.357)
H24: at (5.977, 1.365, -6.622)
H25: at (2.629, -0.533, -3.887)

COC(=O)[C@H]1C[C@H]1/C=C\CO:

Bonds of each atom but hydrogen, with their lengths:
C1: O2 2.709, H12 2.055, H13 2.054, H14 2.047
O2: C1 2.709, C3 2.523
C3: O2 2.523, O4 2.290, C5 2.796
O4: C3 2.290
C5: C3 2.796, C6 2.834, C7 2.890, H15 2.039
C6: C5 2.834, C7 2.822, H16 2.039, H17 2.040
C7: C5 2.890, C6 2.822, C8 2.817, H18 2.042
C8: C7 2.817, C9 2.527, H19 2.048
C9: C8 2.527, C10 2.834, H20 2.048
C10: C9 2.834, O11 2.683, H21 2.063, H22 2.060
O11: C10 2.683, H23 1.819

C8=C9 Z: C7 and C10 on the same side

C1: at (-4.295, 2.383, 2.032)
O2: at (-1.601, 2.252, 2.286)
C3: at (-0.331, 2.538, 0.125)
O4: at (-1.344, 3.064, -1.860)
C5: at (2.409, 2.035, 0.366)
C6: at (3.560, 1.149, 2.800)
C7: at (3.138, -0.736, 0.743)
C8: at (1.106, -2.674, 0.966)
C9: at (-0.256, -3.535, -0.980)
C10: at (0.008, -2.698, -3.675)
O11: at (-2.275, -1.649, -4.615)
H12: at (-4.956, 0.870, 0.809)
H13: at (-4.850, 4.194, 1.238)
H14: at (-5.035, 2.159, 3.927)
H15: at (3.537, 3.101, -0.957)
H16: at (5.471, 1.746, 3.188)
H17: at (2.315, 1.058, 4.414)
H18: at (4.792, -1.291, -0.319)
H19: at (0.722, -3.400, 2.842)
H20: at (-1.715, -4.928, -0.629)
H21: at (1.566, -1.361, -3.878)
H22: at (0.416, -4.329, -4.865)
H23: at (-2.380, 0.046, -3.962)

C#C/C=N\C(=O)CCC#C:

Bonds of each atom but hydrogen, with their lengths:
C1: C2 2.279, H11 2.007
C2: C1 2.279, C3 2.713
C3: C2 2.713, N4 2.407, H12 2.050
N4: C3 2.407, C5 2.670
C5: N4 2.670, O6 2.278, C7 2.846
O6: C5 2.278
C7: C5 2.846, C8 2.880, H13 2.065, H14 2.060
C8: C7 2.880, C9 2.760, H15 2.058, H16 2.059
C9: C8 2.760, C10 2.279
C10: C9 2.279, H17 2.004

C3=N4 Z: C2 and C5 on the same side

C1: at (4.700, -4.299, 0.616)
C2: at (2.808, -4.569, -0.626)
C3: at (0.569, -4.871, -2.128)
N4: at (-1.478, -3.646, -1.808)
C5: at (-1.662, -1.883, 0.189)
O6: at (-2.330, -2.509, 2.275)
C7: at (-1.127, 0.800, -0.596)
C8: at (-1.547, 2.648, 1.573)
C9: at (-0.980, 5.240, 0.813)
C10: at (-0.504, 7.363, 0.136)
H11: at (6.354, -4.062, 1.728)
H12: at (0.650, -6.239, -3.652)
H13: at (0.822, 0.890, -1.271)
H14: at (-2.319, 1.260, -2.212)
H15: at (-3.495, 2.519, 2.223)
H16: at (-0.367, 2.114, 3.173)
H17: at (-0.096, 9.239, -0.438)

CC(C)/C=C(/CC#N)C1CC1:

Bonds of each atom but hydrogen, with their lengths:
C1: C2 2.888, H12 2.060, H13 2.059, H14 2.061
C2: C1 2.888, C3 2.887, C4 2.832, H15 2.059
C3: C2 2.887, H16 2.061, H17 2.057, H18 2.060
C4: C2 2.832, C5 2.526, H19 2.056
C5: C4 2.526, C6 2.864, C9 2.818
C6: C5 2.864, C7 2.760, H20 2.064, H21 2.060
C7: C6 2.760, N8 2.185
N8: C7 2.185
C9: C5 2.818, C10 2.853, C11 2.836, H22 2.048
C10: C9 2.853, C11 2.836, H23 2.043, H24 2.039
C11: C9 2.836, C10 2.836, H25 2.039, H26 2.041

C4=C5 Z: C2 and C9 on the same side

C1: at (-4.624, -1.488, -0.025)
C2: at (-1.864, -2.332, -0.140)
C3: at (-1.617, -5.067, 0.750)
C4: at (-0.253, -0.663, 1.484)
C5: at (1.584, 0.898, 0.731)
C6: at (3.192, 2.368, 2.590)
C7: at (2.572, 1.921, 5.242)
N8: at (2.060, 1.559, 7.335)
C9: at (2.350, 1.335, -1.945)
C10: at (2.166, 3.965, -3.036)
C11: at (0.456, 1.907, -3.977)
H12: at (-5.809, -2.709, -1.187)
H13: at (-4.845, 0.450, -0.685)
H14: at (-5.321, -1.578, 1.912)
H15: at (-1.211, -2.220, -2.090)
H16: at (-2.229, -5.246, 2.710)
H17: at (0.331, -5.718, 0.630)
H18: at (-2.790, -6.312, -0.398)
H19: at (-0.630, -0.804, 3.500)
H20: at (5.179, 1.887, 2.306)
H21: at (3.031, 4.388, 2.220)
H22: at (4.000, 0.279, -2.543)
H23: at (1.315, 5.406, -1.865)
H24: at (3.671, 4.615, -4.249)
H25: at (-1.505, 2.009, -3.427)
H26: at (0.792, 1.145, -5.840)